**Effects of one substituent, calculated (gas phase, 298.15 K, ±2 kJ/mol)**

Bond dissociation enthalpy

{"substituent": "methylthio", "molecule": "CSCC(=O)CC(C)(C)C", "product": "[CH2]SC + CC(C)(C)C[C]=O", "bond_dissociation_enthalpy_kj_per_mol": 317}
{"substituent": "cyclopropyl", "molecule": "CC(C)(C)CC(=O)CC1CC1", "product": "CC(C)(C)C[C]=O + [CH2]C1CC1", "bond_dissociation_enthalpy_kj_per_mol": 333}
{"substituent": "hydroxymethyl", "molecule": "CC(C)(C)CC(=O)CCO", "product": "CC(C)(C)C[C]=O + [CH2]CO", "bond_dissociation_enthalpy_kj_per_mol": 356}
{"substituent": "tert-butyl", "molecule": "CC(C)(C)CC(=O)CC(C)(C)C", "product": "[CH2]C(C)(C)C + CC(C)(C)C[C]=O", "bond_dissociation_enthalpy_kj_per_mol": 344}
{"substituent": "azidocarbonyl", "molecule": "CC(C)(C)CC(=O)CC(=O)N=[N+]=[N-]", "product": "CC(C)(C)C[C]=O + [CH2]C(=O)N=[N+]=[N-]", "bond_dissociation_enthalpy_kj_per_mol": 318}
{"substituent": "nitroamino", "molecule": "CC(C)(C)CC(=O)CN[N+](=O)[O-]", "product": "CC(C)(C)C[C]=O + [CH2]N[N+](=O)[O-]", "bond_dissociation_enthalpy_kj_per_mol": 323}
{"substituent": "H", "molecule": "CC(=O)CC(C)(C)C", "product": "[CH3] + CC(C)(C)C[C]=O", "bond_dissociation_enthalpy_kj_per_mol": 348}
{"substituent": "hydroxy", "molecule": "CC(C)(C)CC(=O)CO", "product": "CC(C)(C)C[C]=O + [CH2]O", "bond_dissociation_enthalpy_kj_per_mol": 342}
{"substituent": "acetyl", "molecule": "CC(=O)CC(=O)CC(C)(C)C", "product": "[CH2]C(C)=O + CC(C)(C)C[C]=O", "bond_dissociation_enthalpy_kj_per_mol": 321}
{"substituent": "acetamido", "molecule": "CC(=O)NCC(=O)CC(C)(C)C", "product": "[CH2]NC(C)=O + CC(C)(C)C[C]=O", "bond_dissociation_enthalpy_kj_per_mol": 326}
{"substituent": "mercapto", "molecule": "CC(C)(C)CC(=O)CS", "product": "CC(C)(C)C[C]=O + [CH2]S", "bond_dissociation_enthalpy_kj_per_mol": 318}
{"substituent": "ethynyl", "molecule": "C#CCC(=O)CC(C)(C)C", "product": "C#C[CH2] + CC(C)(C)C[C]=O", "bond_dissociation_enthalpy_kj_per_mol": 294}

{"substituent": "chloro", "molecule": "C#Cc1nc2ccc(Cl)cc2[nH]1", "product": "C#Cc1nc2c[c]c(Cl)cc2[nH]1 + [H]", "bond_dissociation_enthalpy_kj_per_mol": 480}
{"substituent": "methylsulfonyl", "molecule": "C#Cc1nc2ccc(S(C)(=O)=O)cc2[nH]1", "product": "C#Cc1nc2c[c]c(S(C)(=O)=O)cc2[nH]1 + [H]", "bond_dissociation_enthalpy_kj_per_mol": 480}
{"substituent": "trifluoromethyl", "molecule": "C#Cc1nc2ccc(C(F)(F)F)cc2[nH]1", "product": "C#Cc1nc2c[c]c(C(F)(F)F)cc2[nH]1 + [H]", "bond_dissociation_enthalpy_kj_per_mol": 479}
{"substituent": "fluoro", "molecule": "C#Cc1nc2ccc(F)cc2[nH]1", "product": "C#Cc1nc2c[c]c(F)cc2[nH]1 + [H]", "bond_dissociation_enthalpy_kj_per_mol": 484}
{"substituent": "nitro", "molecule": "C#Cc1nc2ccc([N+](=O)[O-])cc2[nH]1", "product": "C#Cc1nc2c[c]c([N+](=O)[O-])cc2[nH]1 + [H]", "bond_dissociation_enthalpy_kj_per_mol": 484}
{"substituent": "hydroxy", "molecule": "C#Cc1nc2ccc(O)cc2[nH]1", "product": "C#Cc1nc2c[c]c(O)cc2[nH]1 + [H]", "bond_dissociation_enthalpy_kj_per_mol": 475}
{"substituent": "formyl", "molecule": "C#Cc1nc2ccc(C=O)cc2[nH]1", "product": "C#Cc1nc2c[c]c(C=O)cc2[nH]1 + [H]", "bond_dissociation_enthalpy_kj_per_mol": 476}
{"substituent": "methoxy", "molecule": "C#Cc1nc2ccc(OC)cc2[nH]1", "product": "C#Cc1nc2c[c]c(OC)cc2[nH]1 + [H]", "bond_dissociation_enthalpy_kj_per_mol": 474}
{"substituent": "carbamoyl", "molecule": "C#Cc1nc2ccc(C(N)=O)cc2[nH]1", "product": "C#Cc1nc2c[c]c(C(N)=O)cc2[nH]1 + [H]", "bond_dissociation_enthalpy_kj_per_mol": 465}
{"substituent": "methyl", "molecule": "C#Cc1nc2ccc(C)cc2[nH]1", "product": "C#Cc1nc2c[c]c(C)cc2[nH]1 + [H]", "bond_dissociation_enthalpy_kj_per_mol": 473}
{"substituent": "aminomethyl", "molecule": "C#Cc1nc2ccc(CN)cc2[nH]1", "product": "C#Cc1nc2c[c]c(CN)cc2[nH]1 + [H]", "bond_dissociation_enthalpy_kj_per_mol": 473}
{"substituent": "acetoxy", "molecule": "C#Cc1nc2ccc(OC(C)=O)cc2[nH]1", "product": "C#Cc1nc2c[c]c(OC(C)=O)cc2[nH]1 + [H]", "bond_dissociation_enthalpy_kj_per_mol": 480}

Hydrogenation of the C#C bond to C=C with [H][H]

{"substituent": "carboxy", "molecule": "CS(=O)(=O)CC#CCC(=O)O", "product": "CS(=O)(=O)CC=CCC(=O)O", "reaction_enthalpy_kj_per_mol": -179}
{"substituent": "cyclopropyl", "molecule": "CS(=O)(=O)CC#CCC1CC1", "product": "CS(=O)(=O)CC=CCC1CC1", "reaction_enthalpy_kj_per_mol": -171}
{"substituent": "vinyl", "molecule": "C=CCC#CCS(C)(=O)=O", "product": "C=CCC=CCS(C)(=O)=O", "reaction_enthalpy_kj_per_mol": -170}
{"substituent": "fluoro", "molecule": "CS(=O)(=O)CC#CCF", "product": "CS(=O)(=O)CC=CCF", "reaction_enthalpy_kj_per_mol": -185}
{"substituent": "nitro", "molecule": "CS(=O)(=O)CC#CC[N+](=O)[O-]", "product": "CS(=O)(=O)CC=CC[N+](=O)[O-]", "reaction_enthalpy_kj_per_mol": -184}
{"substituent": "aminomethyl", "molecule": "CS(=O)(=O)CC#CCCN", "product": "CS(=O)(=O)CC=CCCN", "reaction_enthalpy_kj_per_mol": -169}
{"substituent": "chloro", "molecule": "CS(=O)(=O)CC#CCCl", "product": "CS(=O)(=O)CC=CCCl", "reaction_enthalpy_kj_per_mol": -186}
{"substituent": "hydroxy", "molecule": "CS(=O)(=O)CC#CCO", "product": "CS(=O)(=O)CC=CCO", "reaction_enthalpy_kj_per_mol": -186}
{"substituent": "hydroxymethyl", "molecule": "CS(=O)(=O)CC#CCCO", "product": "CS(=O)(=O)CC=CCCO", "reaction_enthalpy_kj_per_mol": -169}
{"substituent": "methoxycarbonyl", "molecule": "COC(=O)CC#CCS(C)(=O)=O", "product": "COC(=O)CC=CCS(C)(=O)=O", "reaction_enthalpy_kj_per_mol": -179}
{"substituent": "bromo", "molecule": "CS(=O)(=O)CC#CCBr", "product": "CS(=O)(=O)CC=CCBr", "reaction_enthalpy_kj_per_mol": -185}
{"substituent": "mercapto", "molecule": "CS(=O)(=O)CC#CCS", "product": "CS(=O)(=O)CC=CCS", "reaction_enthalpy_kj_per_mol": -180}